Geometry (calculated, gas phase, Å, at the energy minimum):

CN(C)CC(=O)O/N=C\S, C5H10N2O2S:

Rotational constants (GHz): 3.350, 0.454, 0.435

20
CN(C)CC(=O)O/N=C\S
C 0.168 -0.092 0.803
H 1.890 -1.501 -2.616
C 1.666 -0.904 -1.733
H -1.283 0.317 -0.694
H 2.148 -1.368 -0.866
H -0.312 1.495 3.829
H -1.501 -1.941 -1.400
N 0.225 -0.791 -1.599
H -1.796 3.616 1.816
H 0.219 1.169 -0.906
S -0.969 2.659 3.863
N -0.922 1.930 1.220
O -0.221 0.828 1.754
C -1.254 2.742 2.151
O 0.768 -1.047 1.199
C -0.422 -2.082 -1.441
H -0.102 -2.620 -0.542
H 2.093 0.088 -1.881
C -0.201 0.197 -0.646
H -0.195 -2.696 -2.312

C=COC(=O)C[S@](C)=O, C5H8O3S:

Rotational constants (GHz): 3.047, 0.703, 0.632

17
C=COC(=O)C[S@](C)=O
H 3.570 -0.850 -0.058
O 1.611 -2.975 -0.682
C -1.859 1.392 1.051
O -1.403 0.263 0.389
H 2.405 0.466 -0.402
H -3.257 0.307 2.183
C -0.377 0.427 -0.475
H -0.776 -1.613 -1.019
O 0.157 1.479 -0.707
S 1.364 -1.660 -0.056
C 2.676 -0.568 -0.607
H 0.412 -0.770 -2.068
H -3.181 2.146 2.463
H 2.820 -0.733 -1.674
C 0.035 -0.892 -1.055
C -2.823 1.268 1.951
H -1.374 2.312 0.766

CC[C@H]1CCC[C@H](/C=N/c2ccc3c(c2)C[C@@H](C(=O)O)CO3)C1, C19H25NO3:

Rotational constants (GHz): 0.598, 0.088, 0.084

48
CC[C@H]1CCC[C@H](/C=N/c2ccc3c(c2)C[C@@H](C(=O)O)CO3)C1
C 1.082 -4.167 -0.155
H -1.537 4.353 0.105
O -2.601 6.893 2.932
C 0.253 -2.935 -4.425
C -3.213 3.995 2.346
C 1.345 -2.619 -2.132
C -2.223 6.206 1.834
H 3.461 -2.479 -1.805
H 0.454 -2.059 -1.830
H -2.816 7.786 2.635
H 2.620 -0.932 -1.724
H 0.381 -2.754 -5.491
H -3.738 3.938 1.386
H 2.038 -4.650 -2.021
H 0.545 2.254 -0.070
H -0.626 -2.380 -4.094
C -1.980 0.611 2.327
C -1.099 4.097 1.072
C -0.110 0.428 0.815
H 3.196 -4.139 0.224
C 1.488 -1.228 0.725
H -2.715 0.168 2.984
H 2.233 -3.621 1.598
H 0.290 -4.509 -2.129
C -1.910 4.771 2.165
C 2.313 -3.562 0.510
H 0.186 -3.635 0.183
C 1.488 -2.500 -3.646
H -3.859 4.462 3.083
C 2.519 -2.106 0.078
H 0.965 -5.207 0.153
H 3.483 -1.773 0.483
O -2.955 2.688 2.827
C -0.166 1.801 0.610
C -2.006 1.989 2.129
C 2.554 -1.984 -1.443
H 1.717 -1.460 -3.889
C 1.177 -4.066 -1.673
N 0.854 -0.318 0.101
H -0.077 4.475 1.062
H 2.353 -3.090 -3.966
H -1.034 -1.239 1.812
H 1.322 -1.398 1.797
C -1.036 -0.166 1.678
H -1.385 4.750 3.122
C -1.092 2.604 1.273
O -2.184 6.702 0.739
H 0.046 -3.996 -4.295

CC[C@H]1CCC[C@H](/C=N\c2ccc3c(c2)C[C@H](C(=O)O)CO3)C1, C19H25NO3:

Rotational constants (GHz): 0.390, 0.141, 0.121

48
CC[C@H]1CCC[C@H](/C=N\c2ccc3c(c2)C[C@H](C(=O)O)CO3)C1
O 5.135 -0.736 3.232
C -2.813 0.810 0.857
H 3.557 1.528 0.268
H 0.639 -2.296 0.901
C 2.069 -0.907 -2.391
H -1.155 1.617 -0.288
N -0.776 -2.981 -1.227
O 3.829 0.158 -1.255
H -2.777 -3.063 -1.059
H 4.926 -1.157 0.717
C -1.558 1.678 0.725
H -2.818 1.594 -1.859
C 4.306 -0.326 1.060
H -1.276 -0.393 -1.149
H -2.442 3.635 0.378
H -3.155 0.903 1.893
H -4.515 1.271 -2.142
C -3.660 0.980 -1.530
H 2.494 -0.516 -3.305
H -4.857 0.688 0.222
H 2.335 -0.074 1.885
C -2.495 -0.666 0.603
C -3.334 -0.491 -1.761
H 5.501 -0.295 4.010
H 5.222 1.171 -0.215
C 2.193 -1.111 0.015
C -3.960 1.248 -0.058
C 0.928 -1.691 -2.412
C 4.913 0.229 2.317
C -2.175 -0.946 -0.872
C -1.782 3.139 1.089
H -0.840 3.687 1.098
H -1.652 -0.979 1.225
C 2.887 -0.834 1.323
C 0.388 -2.170 -1.217
C 2.696 -0.607 -1.183
C 4.247 0.732 -0.026
H 2.909 -1.735 1.935
H -2.231 3.230 2.079
O 5.163 1.388 2.520
H -3.090 -0.671 -2.810
C -1.903 -2.409 -1.065
C 1.036 -1.891 -0.022
H -3.355 -1.278 0.896
H 0.443 -1.927 -3.348
H -0.789 1.257 1.378
H -4.217 -1.098 -1.530
H -4.192 2.303 0.097

CC[C@H]1CCC[C@@H](/C=N/c2ccc3c(c2)C[C@H](C(=O)O)CO3)C1, C19H25NO3:

Rotational constants (GHz): 0.472, 0.087, 0.077

48
CC[C@H]1CCC[C@@H](/C=N/c2ccc3c(c2)C[C@H](C(=O)O)CO3)C1
H -3.061 3.770 -0.503
C 5.153 -3.885 -1.022
C 2.875 -2.279 2.161
C -1.080 0.388 0.845
H -1.854 4.598 -3.938
H -1.696 5.026 -2.237
H 6.766 -4.678 -1.532
C 4.297 -3.944 1.298
C -3.085 3.408 -2.611
H -4.585 2.602 1.222
N -0.179 0.566 1.725
O 6.465 -4.116 -0.807
H -3.955 4.040 -2.807
O 4.564 -4.328 -1.972
C 1.489 -0.947 0.736
H -3.169 2.551 -3.286
H 5.283 -2.301 0.377
C 2.245 -1.734 3.279
C 1.245 -0.793 3.121
H 1.222 -0.606 -0.258
H 0.761 -0.350 3.979
C -4.650 1.759 0.528
C -3.537 0.767 0.845
C 0.839 -0.408 1.840
H -0.928 3.568 -2.857
H 2.565 -2.054 4.260
C -3.172 2.907 -1.172
H 2.632 -3.175 -0.841
C 4.553 -3.056 0.081
H -2.007 2.215 1.291
C -4.534 2.273 -0.901
H -3.606 0.427 1.880
C 2.516 -1.883 0.875
C -2.161 1.387 0.595
H 3.522 -4.679 1.055
H 5.199 -4.461 1.613
O 3.888 -3.168 2.409
H -2.129 1.067 -1.538
H -1.100 -0.519 0.225
C -2.061 1.913 -0.841
H -4.676 1.439 -1.598
H -1.080 2.368 -0.986
C 3.236 -2.421 -0.334
H 3.406 -1.619 -1.053
H -3.649 -0.118 0.208
H -5.623 1.292 0.686
C -1.818 4.192 -2.928
H -5.324 2.997 -1.110

C1CN[C@H]2SCN[C@H]2C1, C6H12N2S:

Rotational constants (GHz): 2.246, 1.351, 1.051

21
C1CN[C@H]2SCN[C@H]2C1
H -1.508 0.659 1.099
H -1.182 1.723 -1.029
H -1.140 -0.232 -2.625
C -0.314 -1.610 -1.192
N 0.298 1.682 1.284
C -0.503 0.627 0.675
H -0.073 -0.955 2.084
H 0.036 -2.685 0.526
C -0.585 0.832 -0.834
N -0.379 -1.808 0.250
H 2.334 1.876 1.736
H -0.711 -2.504 -1.669
H 0.716 -1.462 -1.542
C 1.694 1.431 0.980
H 1.954 1.842 0.008
H -2.180 -0.570 -1.240
H 0.416 1.026 -1.223
H 0.175 1.644 2.288
C -1.146 -0.392 -1.546
C 0.134 -0.726 1.040
S 1.964 -0.396 0.931